Electron affinities of radicals (computed, isolated molecules, 298.15 K, ±2 kJ/mol)

radical                      anion                         electron affinity (kJ/mol)
COC[N]S(=O)(=O)c1cccc(N)c1   COC[N-]S(=O)(=O)c1cccc(N)c1   319
COCNS(=O)(=O)c1cccc([NH])c1  COCNS(=O)(=O)c1cccc([NH-])c1  224